Bond strengths (computed, gas phase, 298.15 K, machine-learned potential, ±0.6 kcal/mol)

ON=Cc1cocn1:

| bond | radicals formed | bond dissociation enthalpy (kcal/mol) |
| --- | --- | --- |
| N-O | hydroxyl radical, [OH] + [N]=Cc1cocn1 | 65.0 |
| O-H | [O]N=Cc1cocn1 + hydrogen atom, [H] | 84.0 |
| C-H | ON=[C]c1cocn1 + hydrogen atom, [H] | 107.6 |
| C-H | ON=Cc1co[c]n1 + hydrogen atom, [H] | 119.4 |
| C-C | [CH]=NO + [c]1cocn1 | 120.1 |
| C-H | ON=Cc1[c]ocn1 + hydrogen atom, [H] | 122.4 |

N#CN1CCN([N+](=O)[O-])CC1:

| bond | radicals formed | bond dissociation enthalpy (kcal/mol) |
| --- | --- | --- |
| N-N | N#CN1CC[N]CC1 + O=[N+][O-] | 46.5 |
| C-H | N#CN1C[CH]N([N+](=O)[O-])CC1 + hydrogen atom, [H] | 95.0 |
| C-H | N#CN1[CH]CN([N+](=O)[O-])CC1 + hydrogen atom, [H] | 96.1 |
| C-N | [C]#N + O=[N+]([O-])N1CC[N]CC1 | 108.6 |

C#Cc1nc2ccc(C(C)C)cc2[nH]1:

| bond | radicals formed | bond dissociation enthalpy (kcal/mol) |
| --- | --- | --- |
| C-C | C#Cc1nc2ccc([CH]C)cc2[nH]1 + methyl radical, [CH3] | 75.7 |
| C-H | C#Cc1nc2ccc([C](C)C)cc2[nH]1 + hydrogen atom, [H] | 86.5 |
| N-H | C#CC1=Nc2ccc(C(C)C)cc2[N]1 + hydrogen atom, [H] | 97.9 |
| C-C | C#Cc1nc2cc[c]cc2[nH]1 + isopropyl radical, C[CH]C | 101.1 |
| C-H | C#Cc1nc2ccc(C([CH2])C)cc2[nH]1 + hydrogen atom, [H] | 101.5 |
| C-H | C#Cc1nc2c[c]c(C(C)C)cc2[nH]1 + hydrogen atom, [H] | 112.4 |
| C-H | C#Cc1nc2ccc(C(C)C)[c]c2[nH]1 + hydrogen atom, [H] | 113.3 |
| C-H | C#Cc1nc2[c]cc(C(C)C)cc2[nH]1 + hydrogen atom, [H] | 114.5 |
| C-H | [C]#Cc1nc2ccc(C(C)C)cc2[nH]1 + hydrogen atom, [H] | 128.5 |
| C-C | [C]#C + CC(C)c1ccc2n[c][nH]c2c1 | 141.9 |

CSCC=Cc1cccc(C(C)(C)C)c1:

| bond | radicals formed | bond dissociation enthalpy (kcal/mol) |
| --- | --- | --- |
| C-S | C[S] + [CH2]C=Cc1cccc(C(C)(C)C)c1 | 55.2 |
| C-S | methyl radical, [CH3] + CC(C)(C)c1cccc(C=CC[S])c1 | 75.0 |
| C-C | CSCC=Cc1cccc([C](C)C)c1 + methyl radical, [CH3] | 76.2 |
| C-H | CS[CH]C=Cc1cccc(C(C)(C)C)c1 + hydrogen atom, [H] | 79.0 |
| C-H | [CH2]SCC=Cc1cccc(C(C)(C)C)c1 + hydrogen atom, [H] | 94.1 |
| C-C | [CH2]SC + [CH]=Cc1cccc(C(C)(C)C)c1 | 95.6 |
| C-C | CSCC=Cc1c[c]ccc1 + tert-butyl radical, C[C](C)C | 98.4 |
| C-H | [CH2]C(C)(C)c1cccc(C=CCSC)c1 + hydrogen atom, [H] | 102.1 |
| C-H | CSCC=[C]c1cccc(C(C)(C)C)c1 + hydrogen atom, [H] | 104.0 |
| C-H | CSC[C]=Cc1cccc(C(C)(C)C)c1 + hydrogen atom, [H] | 109.3 |
| C-H | CSCC=Cc1[c]c(C(C)(C)C)ccc1 + hydrogen atom, [H] | 110.7 |
| C-H | CSCC=Cc1cc[c]c(C(C)(C)C)c1 + hydrogen atom, [H] | 111.7 |
| C-H | CSCC=Cc1c[c]cc(C(C)(C)C)c1 + hydrogen atom, [H] | 112.4 |
| C-H | CSCC=Cc1[c]ccc(C(C)(C)C)c1 + hydrogen atom, [H] | 112.6 |
| C-C | [CH]=CCSC + CC(C)(C)c1c[c]ccc1 | 117.1 |